Computed electron affinities of radicals (gas phase, 298.15 K, ±0.02 eV)

radical	anion	electron affinity (eV)
[NH]CN1CC1B(O)O	[NH-]CN1CC1B(O)O	1.309
CC(=O)O[CH]C(=O)CCO	CC(=O)O[CH-]C(=O)CCO	2.358
[CH2]C(=O)OCC(=O)CCO	[CH2-]C(=O)OCC(=O)CCO	2.372
CC(=O)OCC(=O)[CH]CO	CC(=O)OCC(=O)[CH-]CO	2.413
CC(=O)OCC(=O)CC[O]	CC(=O)OCC(=O)CC[O-]	2.611
NCN1CC1B([O])O	NCN1CC1B([O-])O	3.037
[CH2]S(=O)(=O)c1cc(C#N)nc(C(=O)OC)n1	[CH2-]S(=O)(=O)c1cc(C#N)nc(C(=O)OC)n1	3.163